# Computed enthalpies of homolysis (isolated molecules, 298.15 K, from a machine-learned potential, ±2 kJ/mol)

## OCN1CCC(Cc2ccccc2)C1

bond	radicals formed	enthalpy of homolysis (kJ/mol)
C-O	[OH] + [CH2]N1CCC(Cc2ccccc2)C1	376
C-N	[CH2]O + c1ccc(CC2CC[N]C2)cc1	331
C-C	OCN1C[CH]CC1 + [CH2]c1ccccc1	317
C-C	[CH2]C1CCN(CO)C1 + [c]1ccccc1	433
O-H	[O]CN1CCC(Cc2ccccc2)C1 + [H]	439
C-H	O[CH]N1CCC(Cc2ccccc2)C1 + [H]	397
C-H	OCN1[CH]CC(Cc2ccccc2)C1 + [H]	379
C-H	OCN1C[CH]C(Cc2ccccc2)C1 + [H]	410
C-H	OCN1CC[C](Cc2ccccc2)C1 + [H]	403
C-H	OCN1CCC([CH]c2ccccc2)C1 + [H]	377
C-H	OCN1CCC(Cc2[c]cccc2)C1 + [H]	470
C-H	OCN1CCC(Cc2c[c]ccc2)C1 + [H]	470
C-H	OCN1CCC(Cc2cc[c]cc2)C1 + [H]	472
C-H	OCN1[CH]C(Cc2ccccc2)CC1 + [H]	380

## OCN1CCC(O)C1

bond	radicals formed	enthalpy of homolysis (kJ/mol)
C-O	[OH] + [CH2]N1CCC(O)C1	384
C-N	[CH2]O + OC1CC[N]C1	337
C-O	OCN1C[CH]CC1 + [OH]	398
O-H	[O]CN1CCC(O)C1 + [H]	441
C-H	O[CH]N1CCC(O)C1 + [H]	394
C-H	OCN1[CH]CC(O)C1 + [H]	387
C-H	OCN1C[CH]C(O)C1 + [H]	413
C-H	OCN1CC[C](O)C1 + [H]	403
O-H	[O]C1CCN(CO)C1 + [H]	428
C-H	OCN1[CH]C(O)CC1 + [H]	382

## OCN1CCC(c2ccccc2)C1

bond	radicals formed	enthalpy of homolysis (kJ/mol)
C-O	[OH] + [CH2]N1CCC(c2ccccc2)C1	377
C-N	[CH2]O + c1ccc(C2CC[N]C2)cc1	332
C-C	OCN1C[CH]CC1 + [c]1ccccc1	420
O-H	[O]CN1CCC(c2ccccc2)C1 + [H]	439
C-H	O[CH]N1CCC(c2ccccc2)C1 + [H]	393
C-H	OCN1[CH]CC(c2ccccc2)C1 + [H]	379
C-H	OCN1C[CH]C(c2ccccc2)C1 + [H]	408
C-H	OCN1CC[C](c2ccccc2)C1 + [H]	353
C-H	OCN1CCC(c2[c]cccc2)C1 + [H]	470
C-H	OCN1CCC(c2c[c]ccc2)C1 + [H]	470
C-H	OCN1CCC(c2cc[c]cc2)C1 + [H]	472
C-H	OCN1[CH]C(c2ccccc2)CC1 + [H]	377